**Enthalpies of isomers (computed, isolated molecules, 298.15 K)**

C14H12ClF3 (±0.012 eV):

isomer: ΔH relative to the lowest isomer listed (eV)
FC(F)(F)c1ccc([C@H]2C=C[C@@H](CCl)C=C2)cc1: 0.000
FC(F)(F)c1ccc([C@H]2C=C[C@H](CCl)C=C2)cc1: 0.016

C2H5F3NOP (±0.016 eV):

NC[P@@H]OC(F)(F)F: 0.000
N[P@@H]COC(F)(F)F: 0.110

C18H25N3OSi (±0.014 eV):

Cc1ccc2c(NC(=O)N[C@H]3C[C@H]([Si](C)(C)C)C3)ccnc2c1: 0.000
Cc1ccc2c(NC(=O)N[C@H]3C[C@@H]([Si](C)(C)C)C3)ccnc2c1: 0.001

C13H24FN3O2S (±0.013 eV):

NN[C@@H]1OCSC[C@@H]1CN[C@H]1CC[C@H](C=O)C[C@H](F)C1: 0.000
NN[C@@H]1OCSC[C@@H]1CN[C@@H]1CC[C@H](C=O)C[C@H](F)C1: 0.064
NN[C@@H]1OCSC[C@@H]1CN[C@@H]1CC[C@@H](C=O)C[C@H](F)C1: 0.204
NN[C@@H]1OCSC[C@@H]1CN[C@H]1CC[C@@H](C=O)C[C@H](F)C1: 0.269

C7H9ClO2 (±0.02 eV):

CC(=O)O[C@@H]1CCC=C1Cl: 0.000
CC(=O)CC(=O)/C=C/CCl: 0.552
CC(=O)/C=C\[C@@H](C=O)CCl: 0.782
C=C(/C=C/CCl)C(=O)OC: 0.821
O=C(O)CC=C=CCCCl: 0.934
C#CC[C@@H](Cl)COC(C)=O: 1.287
O=C(/C=C/CCl)C[C@@H]1CO1: 1.822
C=C(Cl)CO/C=C/[C@@H]1CO1: 2.785

C11H15N2P (±0.03 eV):

CP(C)C[C@@H](N)c1ccc(C#N)cc1: 0.000
CP(C)[C@@H](N)Cc1ccc(C#N)cc1: 0.088
CP(C)/C=C/C=N/c1ccc(N)cc1: 0.667